# Bond lengths and angles (calculated, gas phase, atoms numbered as in the SMILES, hydrogens last)

## CN(C)[C@@H]1C(=O)N[C@H]1S

bond,length (Å)
C1-N2,1.455
N2-C3,1.458
N2-C4,1.438
C4-C5,1.545
C5=O6,1.202
C5-N7,1.368
N7-C8,1.455
C8-S9,1.801
C8-C4,1.554

angle,value (degrees)
C1-N2-C3,110.2
C1-N2-C4,109.9
C3-N2-C4,110.5
N2-C4-C5,115.5
N2-C4-C8,115.4
C5-C4-C8,85.1
C4-C5-O6,136.1
C4-C5-N7,91.1
O6-C5-N7,132.8
C5-N7-C8,95.9
N7-C8-S9,117.1
N7-C8-C4,87.6
S9-C8-C4,119.7

## O[C@@H]1CCC[C@@H](C2CC2)C1

bond,length (Å)
O1-C2,1.428
C2-C3,1.524
C3-C4,1.525
C4-C5,1.525
C5-C6,1.527
C6-C7,1.505
C7-C8,1.501
C8-C9,1.507
C6-C10,1.527
C10-C2,1.519
C9-C7,1.501

angle,value (degrees)
O1-C2-C3,111.3
O1-C2-C10,106.5
C3-C2-C10,111.2
C2-C3-C4,111.8
C3-C4-C5,110.8
C4-C5-C6,111.4
C5-C6-C7,111.6
C5-C6-C10,110.2
C7-C6-C10,110.9
C6-C7-C8,119.3
C6-C7-C9,119.4
C8-C7-C9,60.3
C7-C8-C9,59.9
C8-C9-C7,59.9

## O[C@@H]1CCC[C@H](C2CC2)C1

bond,length (Å)
O1-C2,1.423
C2-C3,1.515
C3-C4,1.525
C4-C5,1.525
C5-C6,1.527
C6-C7,1.506
C7-C8,1.500
C8-C9,1.507
C6-C10,1.528
C10-C2,1.520
C9-C7,1.501

angle,value (degrees)
O1-C2-C3,107.3
O1-C2-C10,111.8
C3-C2-C10,110.8
C2-C3-C4,110.6
C3-C4-C5,111.1
C4-C5-C6,111.7
C5-C6-C7,111.6
C5-C6-C10,110.1
C7-C6-C10,111.1
C6-C7-C8,119.7
C6-C7-C9,119.7
C8-C7-C9,60.3
C7-C8-C9,59.9
C8-C9-C7,59.9

## C#C/C=N/CNC(C)=O

bond,length (Å)
C1#C2,1.206
C2-C3,1.432
C3=N4,1.275
N4-C5,1.459
C5-N6,1.440
N6-C7,1.367
C7-C8,1.507
C7=O9,1.217

angle,value (degrees)
C1-C2-C3,176.6
C2-C3-N4,121.2
C3-N4-C5,114.8
N4-C5-N6,110.2
C5-N6-C7,119.6
N6-C7-C8,115.5
N6-C7-O9,121.9
C8-C7-O9,122.6

## C#C/C=N\CNC(C)=O

bond,length (Å)
C1#C2,1.207
C2-C3,1.434
C3=N4,1.276
N4-C5,1.448
C5-N6,1.443
N6-C7,1.352
C7-C8,1.508
C7=O9,1.221

angle,value (degrees)
C1-C2-C3,179.4
C2-C3-N4,125.0
C3-N4-C5,117.5
N4-C5-N6,106.8
C5-N6-C7,120.8
N6-C7-C8,116.1
N6-C7-O9,121.4
C8-C7-O9,122.4

## c1ncc2c(n1)CCCCOC2

bond,length (Å)
C1:N2,1.331
N2:C3,1.334
C3:C4,1.389
C4:C5,1.399
C5:N6,1.338
C5-C7,1.496
C7-C8,1.533
C8-C9,1.528
C9-C10,1.533
C10-O11,1.420
O11-C12,1.414
N6:C1,1.332
C12-C4,1.506

angle,value (degrees)
N2-C1-N6,127.2
C1-N2-C3,115.1
N2-C3-C4,123.5
C3-C4-C5,116.1
C3-C4-C12,120.0
C5-C4-C12,123.8
C4-C5-N6,121.2
C4-C5-C7,122.1
N6-C5-C7,116.6
C5-N6-C1,116.9
C5-C7-C8,111.6
C7-C8-C9,115.0
C8-C9-C10,115.8
C9-C10-O11,114.5